Bond strengths, calculated (isolated molecules, 298.15 K, from a machine-learned potential, ±2 kJ/mol)

C#CC1NC(=O)C1[SiH3]

{"bond": "C-C", "radicals_formed": "[C]#C + O=C1N[CH]C1[SiH3]", "bond_dissociation_enthalpy_kj_per_mol": 507}
{"bond": "C-Si", "radicals_formed": "C#CC1[CH]C(=O)N1 + [SiH3]", "bond_dissociation_enthalpy_kj_per_mol": 368}
{"bond": "C-H", "radicals_formed": "[C]#CC1NC(=O)C1[SiH3] + [H]", "bond_dissociation_enthalpy_kj_per_mol": 559}
{"bond": "C-H", "radicals_formed": "C#C[C]1NC(=O)C1[SiH3] + [H]", "bond_dissociation_enthalpy_kj_per_mol": 358}
{"bond": "N-H", "radicals_formed": "C#CC1[N]C(=O)C1[SiH3] + [H]", "bond_dissociation_enthalpy_kj_per_mol": 459}
{"bond": "C-H", "radicals_formed": "C#CC1NC(=O)[C]1[SiH3] + [H]", "bond_dissociation_enthalpy_kj_per_mol": 410}
{"bond": "Si-H", "radicals_formed": "C#CC1NC(=O)C1[SiH2] + [H]", "bond_dissociation_enthalpy_kj_per_mol": 387}

C#CCC1C(=O)NC1C(F)F

{"bond": "C-C", "radicals_formed": "[C]#C + [CH2]C1C(=O)NC1C(F)F", "bond_dissociation_enthalpy_kj_per_mol": 524}
{"bond": "C-C", "radicals_formed": "C#C[CH2] + O=C1[CH]C(C(F)F)N1", "bond_dissociation_enthalpy_kj_per_mol": 336}
{"bond": "C-C", "radicals_formed": "C#CCC1[CH]NC1=O + F[CH]F", "bond_dissociation_enthalpy_kj_per_mol": 393}
{"bond": "C-F", "radicals_formed": "C#CCC1C(=O)NC1[CH]F + [F]", "bond_dissociation_enthalpy_kj_per_mol": 505}
{"bond": "C-H", "radicals_formed": "[C]#CCC1C(=O)NC1C(F)F + [H]", "bond_dissociation_enthalpy_kj_per_mol": 559}
{"bond": "C-H", "radicals_formed": "C#C[CH]C1C(=O)NC1C(F)F + [H]", "bond_dissociation_enthalpy_kj_per_mol": 374}
{"bond": "C-H", "radicals_formed": "C#CC[C]1C(=O)NC1C(F)F + [H]", "bond_dissociation_enthalpy_kj_per_mol": 417}
{"bond": "N-H", "radicals_formed": "C#CCC1C(=O)[N]C1C(F)F + [H]", "bond_dissociation_enthalpy_kj_per_mol": 459}
{"bond": "C-H", "radicals_formed": "C#CCC1[C](C(F)F)NC1=O + [H]", "bond_dissociation_enthalpy_kj_per_mol": 413}
{"bond": "C-H", "radicals_formed": "C#CCC1C(=O)NC1[C](F)F + [H]", "bond_dissociation_enthalpy_kj_per_mol": 429}

C#CCC1C(=O)NC1CCl

{"bond": "C-C", "radicals_formed": "[C]#C + [CH2]C1C(=O)NC1CCl", "bond_dissociation_enthalpy_kj_per_mol": 522}
{"bond": "C-C", "radicals_formed": "C#C[CH2] + O=C1[CH]C(CCl)N1", "bond_dissociation_enthalpy_kj_per_mol": 338}
{"bond": "C-C", "radicals_formed": "C#CCC1[CH]NC1=O + [CH2]Cl", "bond_dissociation_enthalpy_kj_per_mol": 373}
{"bond": "C-Cl", "radicals_formed": "C#CCC1C(=O)NC1[CH2] + [Cl]", "bond_dissociation_enthalpy_kj_per_mol": 354}
{"bond": "C-H", "radicals_formed": "[C]#CCC1C(=O)NC1CCl + [H]", "bond_dissociation_enthalpy_kj_per_mol": 558}
{"bond": "C-H", "radicals_formed": "C#C[CH]C1C(=O)NC1CCl + [H]", "bond_dissociation_enthalpy_kj_per_mol": 374}
{"bond": "C-H", "radicals_formed": "C#CC[C]1C(=O)NC1CCl + [H]", "bond_dissociation_enthalpy_kj_per_mol": 415}
{"bond": "N-H", "radicals_formed": "C#CCC1C(=O)[N]C1CCl + [H]", "bond_dissociation_enthalpy_kj_per_mol": 458}
{"bond": "C-H", "radicals_formed": "C#CCC1[C](CCl)NC1=O + [H]", "bond_dissociation_enthalpy_kj_per_mol": 408}
{"bond": "C-H", "radicals_formed": "C#CCC1C(=O)NC1[CH]Cl + [H]", "bond_dissociation_enthalpy_kj_per_mol": 411}

C#CCC1C(=O)NC1COC

{"bond": "C-C", "radicals_formed": "[C]#C + [CH2]C1C(=O)NC1COC", "bond_dissociation_enthalpy_kj_per_mol": 522}
{"bond": "C-C", "radicals_formed": "C#C[CH2] + COCC1[CH]C(=O)N1", "bond_dissociation_enthalpy_kj_per_mol": 337}
{"bond": "C-C", "radicals_formed": "C#CCC1[CH]NC1=O + [CH2]OC", "bond_dissociation_enthalpy_kj_per_mol": 367}
{"bond": "C-O", "radicals_formed": "C#CCC1C(=O)NC1[CH2] + C[O]", "bond_dissociation_enthalpy_kj_per_mol": 360}
{"bond": "C-O", "radicals_formed": "C#CCC1C(=O)NC1C[O] + [CH3]", "bond_dissociation_enthalpy_kj_per_mol": 355}
{"bond": "C-H", "radicals_formed": "[C]#CCC1C(=O)NC1COC + [H]", "bond_dissociation_enthalpy_kj_per_mol": 558}
{"bond": "C-H", "radicals_formed": "C#C[CH]C1C(=O)NC1COC + [H]", "bond_dissociation_enthalpy_kj_per_mol": 374}
{"bond": "C-H", "radicals_formed": "C#CC[C]1C(=O)NC1COC + [H]", "bond_dissociation_enthalpy_kj_per_mol": 417}
{"bond": "N-H", "radicals_formed": "C#CCC1C(=O)[N]C1COC + [H]", "bond_dissociation_enthalpy_kj_per_mol": 458}
{"bond": "C-H", "radicals_formed": "C#CCC1[C](COC)NC1=O + [H]", "bond_dissociation_enthalpy_kj_per_mol": 413}
{"bond": "C-H", "radicals_formed": "C#CCC1C(=O)NC1[CH]OC + [H]", "bond_dissociation_enthalpy_kj_per_mol": 400}
{"bond": "C-H", "radicals_formed": "C#CCC1C(=O)NC1CO[CH2] + [H]", "bond_dissociation_enthalpy_kj_per_mol": 405}

C#CCC1C(=O)NC1c1ccc(Cl)cc1

{"bond": "C-C", "radicals_formed": "[C]#C + [CH2]C1C(=O)NC1c1ccc(Cl)cc1", "bond_dissociation_enthalpy_kj_per_mol": 522}
{"bond": "C-C", "radicals_formed": "C#C[CH2] + O=C1[CH]C(c2ccc(Cl)cc2)N1", "bond_dissociation_enthalpy_kj_per_mol": 337}
{"bond": "C-C", "radicals_formed": "C#CCC1[CH]NC1=O + Clc1cc[c]cc1", "bond_dissociation_enthalpy_kj_per_mol": 435}
{"bond": "C-Cl", "radicals_formed": "C#CCC1C(=O)NC1c1cc[c]cc1 + [Cl]", "bond_dissociation_enthalpy_kj_per_mol": 406}
{"bond": "C-H", "radicals_formed": "[C]#CCC1C(=O)NC1c1ccc(Cl)cc1 + [H]", "bond_dissociation_enthalpy_kj_per_mol": 558}
{"bond": "C-H", "radicals_formed": "C#C[CH]C1C(=O)NC1c1ccc(Cl)cc1 + [H]", "bond_dissociation_enthalpy_kj_per_mol": 373}
{"bond": "C-H", "radicals_formed": "C#CC[C]1C(=O)NC1c1ccc(Cl)cc1 + [H]", "bond_dissociation_enthalpy_kj_per_mol": 413}
{"bond": "N-H", "radicals_formed": "C#CCC1C(=O)[N]C1c1ccc(Cl)cc1 + [H]", "bond_dissociation_enthalpy_kj_per_mol": 457}
{"bond": "C-H", "radicals_formed": "C#CCC1[C](c2ccc(Cl)cc2)NC1=O + [H]", "bond_dissociation_enthalpy_kj_per_mol": 363}
{"bond": "C-H", "radicals_formed": "C#CCC1C(=O)NC1c1[c]cc(Cl)cc1 + [H]", "bond_dissociation_enthalpy_kj_per_mol": 475}
{"bond": "C-H", "radicals_formed": "C#CCC1C(=O)NC1c1c[c]c(Cl)cc1 + [H]", "bond_dissociation_enthalpy_kj_per_mol": 479}

C#CCC1CC(=O)N1

{"bond": "C-C", "radicals_formed": "[C]#C + [CH2]C1CC(=O)N1", "bond_dissociation_enthalpy_kj_per_mol": 523}
{"bond": "C-C", "radicals_formed": "C#C[CH2] + O=C1C[CH]N1", "bond_dissociation_enthalpy_kj_per_mol": 329}
{"bond": "C-H", "radicals_formed": "[C]#CCC1CC(=O)N1 + [H]", "bond_dissociation_enthalpy_kj_per_mol": 559}
{"bond": "C-H", "radicals_formed": "C#C[CH]C1CC(=O)N1 + [H]", "bond_dissociation_enthalpy_kj_per_mol": 375}
{"bond": "C-H", "radicals_formed": "C#CC[C]1CC(=O)N1 + [H]", "bond_dissociation_enthalpy_kj_per_mol": 410}
{"bond": "C-H", "radicals_formed": "C#CCC1[CH]C(=O)N1 + [H]", "bond_dissociation_enthalpy_kj_per_mol": 425}
{"bond": "N-H", "radicals_formed": "C#CCC1CC(=O)[N]1 + [H]", "bond_dissociation_enthalpy_kj_per_mol": 457}

C#CCC1NC(=O)C1CC(=O)O

{"bond": "C-C", "radicals_formed": "[C]#C + [CH2]C1NC(=O)C1CC(=O)O", "bond_dissociation_enthalpy_kj_per_mol": 526}
{"bond": "C-C", "radicals_formed": "C#C[CH2] + O=C(O)CC1[CH]NC1=O", "bond_dissociation_enthalpy_kj_per_mol": 334}
{"bond": "C-C", "radicals_formed": "C#CCC1[CH]C(=O)N1 + [CH2]C(=O)O", "bond_dissociation_enthalpy_kj_per_mol": 372}
{"bond": "C-C", "radicals_formed": "C#CCC1NC(=O)C1[CH2] + O=[C]O", "bond_dissociation_enthalpy_kj_per_mol": 392}
{"bond": "C-O", "radicals_formed": "C#CCC1NC(=O)C1C[C]=O + [OH]", "bond_dissociation_enthalpy_kj_per_mol": 461}
{"bond": "C-H", "radicals_formed": "[C]#CCC1NC(=O)C1CC(=O)O + [H]", "bond_dissociation_enthalpy_kj_per_mol": 558}
{"bond": "C-H", "radicals_formed": "C#C[CH]C1NC(=O)C1CC(=O)O + [H]", "bond_dissociation_enthalpy_kj_per_mol": 375}
{"bond": "C-H", "radicals_formed": "C#CC[C]1NC(=O)C1CC(=O)O + [H]", "bond_dissociation_enthalpy_kj_per_mol": 410}
{"bond": "N-H", "radicals_formed": "C#CCC1[N]C(=O)C1CC(=O)O + [H]", "bond_dissociation_enthalpy_kj_per_mol": 460}
{"bond": "C-H", "radicals_formed": "C#CCC1NC(=O)[C]1CC(=O)O + [H]", "bond_dissociation_enthalpy_kj_per_mol": 415}
{"bond": "C-H", "radicals_formed": "C#CCC1NC(=O)C1[CH]C(=O)O + [H]", "bond_dissociation_enthalpy_kj_per_mol": 398}
{"bond": "O-H", "radicals_formed": "C#CCC1NC(=O)C1CC([O])=O + [H]", "bond_dissociation_enthalpy_kj_per_mol": 463}

C#CCC1NC(=O)C1[SiH3]

{"bond": "C-C", "radicals_formed": "[C]#C + [CH2]C1NC(=O)C1[SiH3]", "bond_dissociation_enthalpy_kj_per_mol": 522}
{"bond": "C-C", "radicals_formed": "C#C[CH2] + O=C1N[CH]C1[SiH3]", "bond_dissociation_enthalpy_kj_per_mol": 327}
{"bond": "C-Si", "radicals_formed": "C#CCC1[CH]C(=O)N1 + [SiH3]", "bond_dissociation_enthalpy_kj_per_mol": 367}
{"bond": "C-H", "radicals_formed": "[C]#CCC1NC(=O)C1[SiH3] + [H]", "bond_dissociation_enthalpy_kj_per_mol": 559}
{"bond": "C-H", "radicals_formed": "C#C[CH]C1NC(=O)C1[SiH3] + [H]", "bond_dissociation_enthalpy_kj_per_mol": 376}
{"bond": "C-H", "radicals_formed": "C#CC[C]1NC(=O)C1[SiH3] + [H]", "bond_dissociation_enthalpy_kj_per_mol": 407}
{"bond": "N-H", "radicals_formed": "C#CCC1[N]C(=O)C1[SiH3] + [H]", "bond_dissociation_enthalpy_kj_per_mol": 455}
{"bond": "C-H", "radicals_formed": "C#CCC1NC(=O)[C]1[SiH3] + [H]", "bond_dissociation_enthalpy_kj_per_mol": 407}
{"bond": "Si-H", "radicals_formed": "C#CCC1NC(=O)C1[SiH2] + [H]", "bond_dissociation_enthalpy_kj_per_mol": 386}